# Reaction enthalpies from bond strengths (calculated, gas phase, 298.15 K, bond dissociation enthalpies in kJ/mol, machine-learned potential, ±1.8 kJ/mol)

CCNCCN + [H][H] → CN + CCNC: ΔH -21.9 kJ/mol
  broken: C-C in CCNCCN 317.0, H-H in [H][H] 435.4
  formed: C-H in CN 387.8, C-H in CCNC 386.5